## Enthalpies of isomers, computed (gas phase, 298.15 K)

### C10H7NO2 (±2 kJ/mol)

isomer	enthalpy above the lowest of these (kJ/mol)
N#Cc1cccc(C(=O)CC=O)c1	0.0
CC#Cc1cc(-c2ccco2)on1	287.8

### C17H26N2OS (±4 kJ/mol)

isomer	enthalpy above the lowest of these (kJ/mol)
CO[C@@H]1CC[C@@H](C[C@@H](S)Cc2cccc3c2NCN3)[C@H]1C	0.0
OCCN(CS[C@@]12CCCC[C@@H]1CNC2)c1ccccc1	19.2
CCOc1cccc2c1NCC[C@@]1(N(C)C)CSCC[C@H]21	40.8
c1cncc(SC[C@@H]2C[C@H]2OC[C@@H]2CCCCCNC2)c1	144.7

### C10H18N4O4S3 (±1.3 kJ/mol)

isomer	enthalpy above the lowest of these (kJ/mol)
COCS[C@@H]1CC[C@](S)(NS(=O)(=O)c2ncno2)CNC1	0.0
COCS[C@@H]1CC[C@@](S)(NS(=O)(=O)c2ncno2)CNC1	14.5

### C13H19N3O3S (±1.3 kJ/mol)

isomer	enthalpy above the lowest of these (kJ/mol)
CN(COc1cccnc1)[C@@H]1C[C@H]2[C@@H]1C[C@@H]2S(N)(=O)=O	0.0
CN(COc1cccnc1)[C@@H]1C[C@@H]2[C@H]1C[C@@H]2S(N)(=O)=O	9.4

### C9H14 (±0.8 kJ/mol)

isomer	enthalpy above the lowest of these (kJ/mol)
C#CC/C=C/C(C)(C)C	0.0
C#CC/C=C\C(C)(C)C	19.9

### C16H14OS (±3 kJ/mol)

isomer	enthalpy above the lowest of these (kJ/mol)
CSc1ccc2cc(Cc3ccccc3)oc2c1	0.0
C=C/C=C(\C(=O)c1ccc(C)cc1)c1cccs1	83.2
C=C/C=C(\Cc1ccccc1)C(=O)c1cccs1	92.1
C(/C=C\Oc1ccccc1)=C/C=C/c1cccs1	160.8

### C11H19OPSi (±3 kJ/mol)

isomer	enthalpy above the lowest of these (kJ/mol)
C[Si](C)(C)c1cccc(P(C)(C)=O)c1	0.0
CP(C)c1cc([Si](C)(C)C)ccc1O	127.2
COc1ccc(C[P@@H][Si](C)(C)C)cc1	202.5

### C16H27N3O4 (±4 kJ/mol)

isomer	enthalpy above the lowest of these (kJ/mol)
CCO[C@@]12C[C@@H](C(=O)O[C@@H]3CCNCN(C(N)=O)C3)CC[C@@H]1C2	0.0
O=C(CC(=O)O[C@@H]1CCC[C@H]2OCNC[C@@H]2CC1)N[C@@H]1CCN1	40.2
CO[C@@H]1C[C@@H]([C@@H](O)c2nnc[nH]2)[C@@H](OCOC2CCCCC2)C1	85.6
C[C@@H]1CC[C@@H](/C=N/O)[C@@H](NC(=O)N[C@@H]2CC[C@@H](C=O)[C@@H]2C)OC1	92.1